## Enthalpies of isomers, computed (gas phase, 298.15 K)

### C6H10N4 (±0.5 kcal/mol)

isomer: enthalpy above the lowest of these (kcal/mol)
CN(C)c1ccnc(N)n1: 0.0
Cc1cnc(N(C)C)nn1: 34.7
CN(C)c1cc(N)ncn1: 2.3
NNCNc1ccccn1: 30.5
CN(C)c1cnc(N)nc1: 13.2
CN(C)c1ccc(N)nn1: 33.5
NCc1ccnc(CN)n1: 11.8
CN(C)c1ncc(N)cn1: 12.9
c1n[nH]c2c1NCNCC2: 28.8
CNc1cncc(NC)n1: 13.1
NCc1cnc(CN)nc1: 15.0
NCc1ccc(CN)nn1: 35.3

### C4H7FN2O (±0.18 kcal/mol)

NC(=O)[C@H]1C[N@]1CF: 0.0
NC(=O)[C@H]1C[N@@]1CF: 0.0

### C6H9NO3 (±0.2 kcal/mol)

O=C(O)C/C=C/C=N\CO: 2.7
O=C(O)C/C=C/C=N/CO: 0.0
O=C(O)C/C=C\C=N\CO: 0.3
O=C(O)C/C=C\C=N/CO: 4.6

### C11H18BN5O5S2 (±1 kcal/mol)

O=C([C@H]1[C@H](SCB(O)O)CCN[C@H]1CO)N(/C=N\O)c1nncs1: 0.0
COB(O)[C@H]1CS[C@H]2CN[C@H](C(=O)CS(=O)(=O)c3nnn[nH]3)C[C@@H]21: 5.1

### C11H18O (±0.2 kcal/mol)

C1CC[C@H]2[C@H](C1)C[C@H]1OCC[C@@H]21: 0.0
C1CC[C@H]2[C@@H](C1)C[C@H]1OCC[C@@H]21: 2.9
C1CC[C@H]2[C@H](C1)C[C@@H]1OCC[C@H]21: 0.1
C1CC[C@H]2[C@H](C1)C[C@H]1OCC[C@H]21: 14.4

### C16H22BrN5O2 (±0.3 kcal/mol)

CN(C)[C@H]1CC[C@H]2[C@@H]3CCO[C@]3(C(=O)Nc3cncnn3)C[C@@]21Br: 9.0
CN(C)[C@H]1CC[C@H]2[C@H]3CCO[C@@]3(C(=O)Nc3cncnn3)C[C@@]21Br: 8.6
CN(C)[C@H]1CC[C@H]2[C@@H]3CCO[C@]3(C(=O)Nc3cncnn3)C[C@]21Br: 0.0
CN(C)[C@H]1CC[C@H]2[C@@H]3CCO[C@@]3(C(=O)Nc3cncnn3)C[C@]21Br: 15.4

### C5H6BF3O3 (±0.5 kcal/mol)

O=C[C@H](/C=C/B(O)O)C(F)(F)F: 2.8
O=C[C@H](/C=C/C(F)(F)F)B(O)O: 0.0

### C8H12O3 (±0.2 kcal/mol)

CCC/C=C\C(=O)CC(=O)O: 2.4
CCC/C=C/C(=O)CC(=O)O: 0.0